Calculated geometry (isolated molecules, Å, at the energy minimum)

39
C14H17N3O4S
H 0.161 0.525 -1.631
H 0.350 -2.900 -2.293
C -1.217 3.217 -1.209
H -0.170 -1.349 -2.953
H -2.315 -3.582 -0.922
H -3.053 -1.418 -1.753
H 3.985 0.084 4.372
O 3.404 -0.003 3.613
C -2.262 -0.905 -1.205
C 1.469 0.791 0.029
H -0.731 -3.832 -0.197
O -1.297 3.061 1.009
C -1.061 -1.842 -1.024
H -1.963 -2.890 0.660
C 0.543 -1.603 0.963
H -2.659 -0.588 -0.240
N 2.814 -1.245 3.836
H -0.849 3.349 -2.208
H 1.062 3.555 1.195
N 0.848 3.409 0.217
S 1.947 2.392 -0.518
C -0.500 -2.226 -2.397
O 3.196 2.742 0.065
C -2.539 2.996 -0.746
H -1.991 -0.011 -1.766
H -3.446 2.907 -1.320
N -2.616 2.915 0.557
H -1.268 -2.729 -2.986
C 1.980 -1.585 2.924
H 2.745 0.867 1.752
C 1.994 0.308 1.223
C 0.511 0.103 -0.701
C 1.528 -0.920 1.696
H 1.536 -2.552 3.127
H 0.189 -2.546 1.356
O 1.697 2.483 -1.915
C 0.017 -1.117 -0.229
C -1.539 -3.110 -0.320
C -0.503 3.248 -0.056
SMILES: CC(C)(C)c1cc(/C=N\O)cc(S(=O)(=O)Nc2ccno2)c1